Reaction energies, computed (gas phase, 298.15 K, ±0.03 eV)

reaction: heat of reaction (eV)
BrCC(Br)C1CCNC1 = C=CC1CCNC1 + BrBr: 1.299
CC(Cl)C1CCNC1 = C=CC1CCNC1 + Cl: 0.788
NC(=O)c1noc(Cl)n1 + Cl = NC(=O)c1ncon1 + ClCl: 1.076
NC(=O)c1noc([N+](=O)[O-])n1 + O = NC(=O)c1ncon1 + O[N+](=O)[O-]: 0.610